Computed enthalpies of isomers (gas phase, 298.15 K)

**C5H10N2O2 (±0.19 kcal/mol)**

isomer	enthalpy above the lowest of these (kcal/mol)
CCC/C=C\N[N+](=O)[O-]	0.0
CCC/C=C/N[N+](=O)[O-]	0.1

**C7H9F3N2O (±0.2 kcal/mol)**

isomer	enthalpy above the lowest of these (kcal/mol)
C=C[C@H](N/C=C/C(F)(F)F)C(N)=O	0.0
C=C[C@H](N/C=C\C(F)(F)F)C(N)=O	3.2

**C16H31BO2 (±0.3 kcal/mol)**

isomer	enthalpy above the lowest of these (kcal/mol)
C[C@H]1CCCC[C@H]2[C@H](B(O)O)[C@@H](C)[C@@]2(C(C)(C)C)C1	0.0
C[C@H]1CCCC[C@H]2[C@@H](B(O)O)[C@H](C)[C@]2(C(C)(C)C)C1	1.4
C[C@H]1CCCC[C@H]2[C@H](B(O)O)[C@H](C)[C@@]2(C(C)(C)C)C1	1.6
C[C@H]1CCCC[C@H]2[C@@H](B(O)O)[C@H](C)[C@@]2(C(C)(C)C)C1	2.7

**C10H10FNO (±0.6 kcal/mol)**

isomer	enthalpy above the lowest of these (kcal/mol)
O=C1C[C@H](F)CN1c1ccccc1	0.0
NC(=O)C/C=C/c1cccc(F)c1	6.7
C=C[C@H](F)NC(=O)c1ccccc1	11.9
C=Cc1cccc(C(=O)NCF)c1	12.7
C=CCNC(=O)c1cccc(F)c1	15.8
O=C1C[C@H](c2ccccc2)CN1F	49.8

**C6H8 (±0.3 kcal/mol)**

isomer	enthalpy above the lowest of these (kcal/mol)
C=C(C)C#CC	0.0
C#C/C(C)=C\C	1.3
C=CC=C=CC	2.7
C#CCC(=C)C	5.5

**C2H5BrN2O4S (±0.5 kcal/mol)**

isomer	enthalpy above the lowest of these (kcal/mol)
O=[N+]([O-])CNS(=O)(=O)CBr	0.0
O=[N+]([O-])CS(=O)(=O)NCBr	2.4

**C12H24O2 (±0.2 kcal/mol)**

isomer	enthalpy above the lowest of these (kcal/mol)
CCO[C@H]1COC[C@H](C(C)C)C[C@@H]1C	0.0
CCO[C@H]1COC[C@@H](C(C)C)C[C@@H]1C	0.9
CCO[C@H]1COC[C@@H](C(C)C)C[C@H]1C	1.0
CCO[C@H]1COC[C@H](C(C)C)C[C@H]1C	1.6

**C6H13NO3 (±0.5 kcal/mol)**

isomer	enthalpy above the lowest of these (kcal/mol)
COC[C@H](CN)C(=O)OC	0.0
NC[C@H](O)[C@@H](O)C[C@@H]1CO1	19.3